# Calculated proton affinities (gas phase, 298.15 K, ±0.6 kcal/mol)

## COCCCCCC(N)=O

ion formed: atom | proton affinity (kcal/mol)
COCCCCCC(N)=[OH+]: O | 227.4

## NC(=O)c1cccc2cc(C(=O)O)[nH]c12

NC(=[OH+])c1cccc2cc(C(=O)O)[nH]c12: O | 209.4
NC(=O)c1cccc2cc(C(O)=[OH+])[nH]c12: O | 203.8